Bond strengths of Nc1cc(NO)ns1 (computed, isolated molecules, 298.15 K, from a machine-learned potential, ±1.9 kJ/mol):

| bond | radicals formed | bond dissociation enthalpy (kJ/mol) |
| --- | --- | --- |
| N-O | [NH]c1cc(N)sn1 + [OH] | 210.9 |
| O-H | Nc1cc(N[O])ns1 + [H] | 302.8 |
| N-H | Nc1cc([N]O)ns1 + [H] | 317.8 |
| C-N | Nc1c[c]ns1 + [NH]O | 354.2 |
| N-H | [NH]c1cc(NO)ns1 + [H] | 366.9 |
| C-N | [NH2] + ONc1c[c]sn1 | 444.9 |
| C-H | Nc1[c]c(NO)ns1 + [H] | 491.6 |